Geometry (computed, isolated molecules, Å, at the energy minimum)

**C=C[C@@H](C)N/C=C/c1ccc(F)cc1, C12H14FN**

Rotational constants (GHz): 1.974, 0.256, 0.231

28
C=C[C@@H](C)N/C=C/c1ccc(F)cc1
C -0.09 2.61 1.98
H -1.41 -3.42 -3.44
H 0.44 -2.03 0.49
C -2.45 -1.56 -3.57
C -1.51 -2.42 -3.03
H -0.95 3.06 2.45
H 3.08 1.96 3.03
H 0.31 3.12 1.11
H 0.06 -2.63 -1.61
H 1.93 1.34 0.92
C -0.70 -1.97 -2.00
C 0.59 -0.96 0.52
H 3.73 0.45 2.38
C -0.83 -0.67 -1.49
C 0.45 1.49 2.44
H -3.34 0.38 -3.56
C -1.78 0.17 -2.07
H 0.08 0.91 -0.30
C 1.67 0.83 1.85
C -0.01 -0.17 -0.39
H -1.89 1.18 -1.70
F -3.23 -1.99 -4.58
H 1.53 -1.20 2.30
N 1.46 -0.57 1.52
H 2.61 0.43 3.75
H 0.03 1.00 3.31
C -2.60 -0.26 -3.11
C 2.85 0.92 2.81

**C=C[C@@H]1NC(=O)[C@H]1CCl, C6H8ClNO**

Rotational constants (GHz): 1.701, 1.037, 0.689

17
C=C[C@@H]1NC(=O)[C@H]1CCl
H 0.19 -0.24 -3.07
C -1.45 0.42 -0.76
C 0.30 0.41 0.40
C -0.10 -0.83 2.53
H 0.72 1.23 -2.24
N -1.06 0.94 0.44
C 0.65 0.15 -2.17
H -1.51 1.62 1.04
H -0.15 -1.36 -0.86
C 0.70 -0.48 1.53
H -1.11 -0.47 2.59
H 0.25 -1.49 3.31
Cl 2.33 -0.46 -2.13
H 1.72 -0.85 1.48
H 1.05 1.19 0.24
O -2.46 0.51 -1.41
C -0.09 -0.28 -0.94

**N[C@@H]1O[C@@H]1c1ccco1, C6H7NO2**

Rotational constants (GHz): 3.927, 1.204, 0.993

16
N[C@@H]1O[C@@H]1c1ccco1
H -1.32 2.84 1.00
C 1.98 -1.38 0.52
H -0.38 1.52 1.25
H 1.69 0.83 0.11
H -1.91 2.15 -1.16
C -1.04 0.15 -0.94
C 1.32 -0.18 0.10
H 2.97 -1.46 0.94
C 0.09 -0.57 -0.34
H 1.16 -3.45 0.46
N -0.72 2.16 0.55
C -1.43 1.48 -0.46
C 1.11 -2.39 0.30
H -1.27 -0.12 -1.96
O -0.04 -1.92 -0.23
O -2.22 0.33 -0.13